Calculated effects of one substituent (gas phase, 298.15 K, ±0.03 eV):

**Hydration of the carbonyl group with O**

{"substituent": "nitro", "molecule": "CC(C)(C)CC(=O)C[N+](=O)[O-]", "product": "CC(C)(C)CC(O)(O)C[N+](=O)[O-]", "reaction_enthalpy_ev": -0.291}
{"substituent": "methylsulfonyl", "molecule": "CC(C)(C)CC(=O)CS(C)(=O)=O", "product": "CC(C)(C)CC(O)(O)CS(C)(=O)=O", "reaction_enthalpy_ev": -0.249}
{"substituent": "bromo", "molecule": "CC(C)(C)CC(=O)CBr", "product": "CC(C)(C)CC(O)(O)CBr", "reaction_enthalpy_ev": -0.216}
{"substituent": "carbamoyl", "molecule": "CC(C)(C)CC(=O)CC(N)=O", "product": "CC(C)(C)CC(O)(O)CC(N)=O", "reaction_enthalpy_ev": -0.187}
{"substituent": "ethynyl", "molecule": "C#CCC(=O)CC(C)(C)C", "product": "C#CCC(O)(O)CC(C)(C)C", "reaction_enthalpy_ev": -0.166}
{"substituent": "acetoxy", "molecule": "CC(=O)OCC(=O)CC(C)(C)C", "product": "CC(=O)OCC(O)(O)CC(C)(C)C", "reaction_enthalpy_ev": -0.119}
{"substituent": "hydroxy", "molecule": "CC(C)(C)CC(=O)CO", "product": "CC(C)(C)CC(O)(O)CO", "reaction_enthalpy_ev": -0.103}
{"substituent": "methyl", "molecule": "CCC(=O)CC(C)(C)C", "product": "CCC(O)(O)CC(C)(C)C", "reaction_enthalpy_ev": -0.083}

**Hydrolysis of the C(=O)-N bond with O**

{"substituent": "H", "molecule": "CCNC(=O)c1ccccc1", "product": "CCN + O=C(O)c1ccccc1", "reaction_enthalpy_ev": 0.246}
{"substituent": "methyl", "molecule": "CCNC(=O)c1cccc(C)c1", "product": "CCN + Cc1cccc(C(=O)O)c1", "reaction_enthalpy_ev": 0.248}
{"substituent": "ethyl", "molecule": "CCNC(=O)c1cccc(CC)c1", "product": "CCN + CCc1cccc(C(=O)O)c1", "reaction_enthalpy_ev": 0.248}
{"substituent": "ethynyl", "molecule": "C#Cc1cccc(C(=O)NCC)c1", "product": "C#Cc1cccc(C(=O)O)c1 + CCN", "reaction_enthalpy_ev": 0.262}
{"substituent": "hydroxy", "molecule": "CCNC(=O)c1cccc(O)c1", "product": "CCN + O=C(O)c1cccc(O)c1", "reaction_enthalpy_ev": 0.263}
{"substituent": "trifluoromethyl", "molecule": "CCNC(=O)c1cccc(C(F)(F)F)c1", "product": "CCN + O=C(O)c1cccc(C(F)(F)F)c1", "reaction_enthalpy_ev": 0.271}
{"substituent": "carboxy", "molecule": "CCNC(=O)c1cccc(C(=O)O)c1", "product": "CCN + O=C(O)c1cccc(C(=O)O)c1", "reaction_enthalpy_ev": 0.280}
{"substituent": "methylsulfonyl", "molecule": "CCNC(=O)c1cccc(S(C)(=O)=O)c1", "product": "CCN + CS(=O)(=O)c1cccc(C(=O)O)c1", "reaction_enthalpy_ev": 0.304}